Calculated reaction thermochemistry (gas phase, 298.15 K, ±3 kJ/mol):

reaction: reaction enthalpy (kJ/mol) | Gibbs energy of reaction (kJ/mol)
NC(=O)c1ccc([N+](=O)[O-])[nH]1 + ClCl -> NC(=O)c1[nH]c([N+](=O)[O-])cc1Cl + Cl: -113 | -107
CC(=O)NN1CCN(S)CC1 + O -> CC(=O)O + NN1CCN(S)CC1: 15 | 10
C#Cc1c[nH]c2cc(C3CC3)ccc12 + ClCl -> C#Cc1c(Cl)[nH]c2cc(C3CC3)ccc12 + Cl: -115 | -114
NC(S)C(=O)NCCO -> NC(S)C(=O)NCC=O + [H][H]: 79 | 40